# Computed electron affinities of radicals (isolated molecules, 298.15 K, machine-learned potential, ±1.8 kJ/mol)

radical: anion, electron affinity (kJ/mol)
CC(C)C1CN1[O]: CC(C)C1CN1[O-], 112